Calculated geometry and vibrations (isolated molecules, Å, at the energy minimum):

CC(=O)c1cc(/C=N/c2cc(C#N)cn2C)c2cncnc2c1, C17H13N5O:

Vibrational wavenumbers, cm⁻¹: 10, 30, 43, 51, 71, 86, 106, 116, 136, 143, 155, 167, 191, 205, 222, 224, 268, 320, 343, 351, 379, 417, 460, 472, 496, 500, 521, 558, 561, 585, 606, 625, 630, 636, 646, 670, 692, 724, 770, 778, 808, 815, 871, 914, 915, 936, 937, 961, 984, 986, 1004, 1024, 1049, 1069, 1085, 1102, 1150, 1155, 1160, 1202, 1203, 1229, 1243, 1248, 1310, 1351, 1387, 1392, 1396, 1405, 1410, 1421, 1429, 1453, 1470, 1477, 1479, 1487, 1490, 1504, 1518, 1544, 1586, 1605, 1624, 1648, 1664, 1750, 2283, 3049, 3059, 3064, 3120, 3144, 3163, 3169, 3192, 3193, 3213, 3232, 3263, 3273
Zero-point energy: 713.2 kJ/mol
Entropy at 298.15 K (vibrations below 60 cm^-1 counted as 60): 617.4 J/(mol K)
Rotational constants (GHz): 0.418, 0.128, 0.098

36
CC(=O)c1cc(/C=N/c2cc(C#N)cn2C)c2cncnc2c1
N 0.3041 -1.9664 -3.4081
H 1.5337 1.9750 0.9870
C 0.8063 -0.9653 -2.6062
C -0.8544 -2.7771 -3.0883
H 1.2256 4.1890 5.0928
H -1.7444 -2.1565 -3.0217
H -0.9832 -3.5106 -3.8782
C 0.2161 1.9029 2.6728
C 0.6576 1.4881 1.3943
C 2.0570 -1.1150 -4.4624
C 0.0153 0.5020 0.6790
C -3.3059 -1.1742 2.4535
H -1.2670 1.5932 4.2069
C 0.5564 3.4111 4.7413
H 0.8343 -2.7896 -5.2961
H -4.1777 -1.6145 2.9189
O 1.9464 3.4887 2.8141
H 1.4825 0.7668 -0.8721
N 0.1577 -0.7347 -1.4088
N -2.9879 -1.6552 1.2271
N -2.6786 -0.2421 3.1276
C -0.8883 1.3160 3.2340
H -1.6596 -1.4995 -0.3291
C 1.9044 -0.4145 -3.2419
H 2.5280 0.3876 -2.8893
N 3.8734 -0.7183 -6.2502
C 0.6021 0.1716 -0.6186
H -0.7060 -3.2875 -2.1406
C -1.9290 -1.1305 0.6477
C 3.0557 -0.8985 -5.4489
C 0.9912 2.9832 3.3656
H -0.4659 3.7877 4.7187
C -1.1471 -0.1145 1.2537
C -1.5852 0.3020 2.5290
C 1.0519 -2.0656 -4.5316
H 0.5805 2.5653 5.4282

CC(C)[C@@H]1C[C@@H](Cl)[C@H](N(C)C)[C@H](NO)C1, C11H23ClN2O:

Vibrational wavenumbers, cm⁻¹: 48, 50, 62, 88, 103, 136, 166, 189, 195, 226, 234, 250, 255, 263, 296, 304, 311, 317, 349, 365, 405, 417, 454, 468, 490, 523, 572, 624, 679, 726, 802, 848, 878, 893, 914, 927, 935, 958, 973, 1001, 1031, 1047, 1054, 1074, 1077, 1121, 1122, 1127, 1141, 1175, 1187, 1197, 1199, 1219, 1232, 1256, 1278, 1283, 1296, 1308, 1323, 1343, 1356, 1366, 1374, 1388, 1399, 1406, 1406, 1412, 1426, 1436, 1446, 1479, 1482, 1493, 1498, 1503, 1506, 1510, 1513, 1517, 1519, 1524, 1529, 2946, 2951, 3007, 3015, 3031, 3033, 3045, 3053, 3061, 3078, 3081, 3086, 3093, 3100, 3100, 3106, 3109, 3109, 3111, 3131, 3147, 3439, 3844
Zero-point energy: 896.9 kJ/mol
Entropy at 298.15 K (vibrations below 60 cm^-1 counted as 60): 546.4 J/(mol K)
Rotational constants (GHz): 0.638, 0.375, 0.347

38
CC(C)[C@@H]1C[C@@H](Cl)[C@H](N(C)C)[C@H](NO)C1
Cl 2.1910 1.8487 -1.5476
N 1.6988 -1.8120 1.2147
C -2.7221 1.2293 1.2286
H -2.6304 0.3351 1.8465
H -1.0155 1.6009 3.3637
H -0.7401 -0.6828 1.0578
C 0.0906 0.0086 1.2181
N 0.5949 -1.8496 -1.4004
C -1.4482 2.0678 1.2867
H 0.6128 0.5234 -2.6310
C -0.2319 1.3871 0.6389
H 1.0773 -2.4964 0.7871
H 2.1766 0.1512 0.8289
C -0.8399 -1.7664 -1.6185
H -2.9684 0.9169 0.2137
C -1.1573 2.4752 2.7272
H 3.5016 -2.3341 1.4818
H 1.1649 -1.7596 -3.4597
H 0.6316 2.0302 0.8419
H -1.2064 -2.7668 -1.8456
C 0.8173 0.6717 -1.5718
H 0.7518 -3.3600 -2.8285
H -1.9869 3.0491 3.1401
H -1.3554 -1.4194 -0.7282
O 2.9830 -2.2162 0.6842
C -0.3813 1.3073 -0.8791
H 2.2829 -2.6099 -2.3679
H 2.3320 -0.7877 -1.2714
H -0.2576 3.0877 2.7898
H -1.6253 2.9846 0.7142
C 1.2339 -2.4158 -2.5790
C 1.3038 -0.6447 -0.9456
H -1.2650 0.7217 -1.1338
H 0.2432 0.0698 2.2960
H -3.5671 1.8028 1.6094
H -0.5348 2.3061 -1.2909
C 1.3647 -0.5386 0.5898
H -1.1192 -1.1154 -2.4601

CC(C)[C@@H]1C[C@H](Cl)[C@@H](N(C)C)[C@H](NO)C1, C11H23ClN2O:

Vibrational wavenumbers, cm⁻¹: 46, 48, 87, 95, 116, 140, 143, 178, 212, 229, 234, 239, 249, 257, 271, 283, 309, 316, 346, 358, 389, 423, 430, 450, 471, 527, 543, 601, 643, 770, 832, 848, 864, 875, 924, 932, 952, 973, 1003, 1009, 1038, 1052, 1071, 1082, 1088, 1110, 1123, 1128, 1145, 1155, 1188, 1192, 1202, 1215, 1226, 1242, 1280, 1287, 1303, 1320, 1326, 1341, 1348, 1364, 1365, 1372, 1384, 1402, 1409, 1411, 1421, 1426, 1447, 1477, 1490, 1492, 1494, 1503, 1504, 1507, 1515, 1518, 1518, 1526, 1532, 2974, 2981, 3000, 3012, 3014, 3030, 3036, 3040, 3044, 3067, 3070, 3073, 3082, 3091, 3100, 3107, 3108, 3110, 3111, 3119, 3120, 3452, 3846
Zero-point energy: 895.6 kJ/mol
Entropy at 298.15 K (vibrations below 60 cm^-1 counted as 60): 546.4 J/(mol K)
Rotational constants (GHz): 0.689, 0.379, 0.286

38
CC(C)[C@@H]1C[C@H](Cl)[C@@H](N(C)C)[C@H](NO)C1
C -1.2726 -0.6032 -0.2141
C 2.7479 1.2343 0.2277
H 1.0519 0.9852 1.4869
C -0.2168 -1.2449 0.6824
H -2.6425 -0.2061 2.0365
C -1.1118 0.9325 -0.1665
H 3.4848 -0.2457 -1.1800
C 3.3313 0.8325 -1.1238
H -2.8835 -3.0055 -0.4137
H 1.8961 -1.3170 0.9756
H 4.6646 1.2740 1.2310
H 4.3010 1.3081 -1.2691
C 3.6865 0.8086 1.3515
H -2.9614 -1.8636 -1.7707
H 1.4013 -1.1084 -0.7001
Cl -0.2990 -3.0423 0.5779
H -2.6050 -1.9792 1.9318
H -4.0905 -1.0888 1.5708
H 2.6799 2.3269 0.2500
H -0.4204 -1.0203 1.7292
H 0.5305 1.1242 -1.5079
H 3.2939 1.0965 2.3273
C -3.2254 -2.0130 -0.7253
C -3.0056 -1.0655 1.4733
H 0.3604 2.4680 -0.3832
H -1.0685 -0.9129 -1.2409
O -1.8456 1.1066 -2.3879
C 1.1901 -0.7995 0.3263
H -1.7223 1.9173 -2.8841
C 1.3185 0.7172 0.4559
H -4.3124 -1.9822 -0.6430
H 2.6898 1.1274 -1.9529
H 3.8380 -0.2716 1.3536
N -2.6665 -0.9316 0.0695
H -1.3880 1.2764 0.8372
N -2.0679 1.6008 -1.0454
C 0.3067 1.3809 -0.4708
H -2.9673 1.1841 -0.8149

CC(C)[C@@H]1C[C@H](Cl)[C@H](N(C)C)[C@H](NO)C1, C11H23ClN2O:

Vibrational wavenumbers, cm⁻¹: 46, 52, 84, 93, 127, 133, 157, 201, 204, 210, 222, 235, 254, 278, 296, 305, 311, 326, 329, 364, 374, 396, 439, 460, 467, 532, 551, 615, 662, 776, 798, 859, 884, 894, 926, 928, 930, 947, 976, 981, 1038, 1050, 1080, 1097, 1100, 1116, 1123, 1128, 1142, 1180, 1186, 1198, 1201, 1220, 1234, 1250, 1277, 1284, 1300, 1312, 1323, 1340, 1349, 1354, 1372, 1382, 1386, 1396, 1400, 1406, 1423, 1441, 1449, 1485, 1490, 1494, 1500, 1504, 1507, 1511, 1517, 1520, 1525, 1527, 1536, 2974, 2987, 2994, 3002, 3028, 3031, 3031, 3042, 3060, 3073, 3076, 3080, 3089, 3098, 3104, 3105, 3118, 3124, 3126, 3128, 3137, 3428, 3843
Zero-point energy: 896.9 kJ/mol
Entropy at 298.15 K (vibrations below 60 cm^-1 counted as 60): 544.6 J/(mol K)
Rotational constants (GHz): 0.644, 0.397, 0.292

38
CC(C)[C@@H]1C[C@H](Cl)[C@H](N(C)C)[C@H](NO)C1
C 0.4574 -1.3797 -0.0699
H -1.6899 4.1459 -0.0487
H -1.5117 -0.7478 1.7963
C -1.0394 -1.0928 -0.2487
C -1.5730 -0.1966 0.8569
N 1.5051 1.8961 1.5237
C 2.4956 -2.5061 -1.0752
C -1.2007 1.9210 -1.2768
H 2.8479 -3.1381 -1.8902
H 0.2530 -4.0904 -0.5642
C 0.2409 -3.4836 -1.4724
H -1.6063 -2.0220 -0.2235
H 2.2783 -0.3053 0.4017
H -1.1425 2.8599 -1.8272
H 1.7582 2.6653 3.2386
H -0.7970 -3.3094 -1.7486
H 2.6571 -3.0478 -0.1405
C -1.8169 3.2745 0.5937
O 0.9812 2.5877 2.6822
H 0.7170 0.1285 2.2220
C -0.8183 1.1133 1.0833
H 1.2600 2.5357 0.7686
H 1.2499 0.5165 -0.7529
H -2.1912 1.4868 -1.4560
H 0.7002 -4.0692 -2.2682
N -0.9375 2.2116 0.1234
C 1.0140 -2.1857 -1.2540
H 0.5750 -1.9991 0.8304
C 0.6613 0.7291 1.3099
C 1.2399 -0.0840 0.1618
H 0.9027 -1.5646 -2.1507
H -0.4475 1.2561 -1.6901
H -1.5347 3.5576 1.6057
H 3.1150 -1.6122 -1.0587
H -1.1745 1.5143 2.0310
H -2.8757 2.9899 0.5840
Cl -3.3361 0.0871 0.6276
H -1.2168 -0.6426 -1.2244

C#C[C@@H](N)c1nc(Cl)no1, C5H4ClN3O:

Vibrational wavenumbers, cm⁻¹: 33, 76, 143, 171, 220, 270, 300, 365, 401, 442, 524, 571, 662, 673, 684, 743, 810, 868, 929, 991, 1008, 1048, 1129, 1189, 1275, 1308, 1358, 1427, 1507, 1623, 1663, 2172, 3074, 3462, 3502, 3592
Zero-point energy: 240.5 kJ/mol
Entropy at 298.15 K (vibrations below 60 cm^-1 counted as 60): 402.3 J/(mol K)
Rotational constants (GHz): 2.514, 0.615, 0.600

14
C#C[C@@H](N)c1nc(Cl)no1
C -0.5766 1.0232 1.3150
H 0.9222 -0.3921 1.6687
C 0.5874 -0.2287 -0.3956
H -1.6156 2.9750 1.8122
Cl 0.6160 -0.4931 -4.0785
H -1.2728 -1.4014 2.0280
N 2.0399 0.1707 -1.9854
C 0.8945 -0.2698 -2.4257
H -1.5086 -1.4023 0.4128
N -0.0538 -0.5363 -1.4764
O 1.8325 0.1964 -0.5978
C 0.0641 -0.2679 1.0071
N -0.7990 -1.4334 1.1352
C -1.1301 2.0596 1.5805

C=C[C@@H](S)N/C=C\N(C)C, C7H14N2S:

Vibrational wavenumbers, cm⁻¹: 24, 82, 93, 112, 132, 212, 230, 232, 242, 254, 303, 328, 365, 391, 414, 529, 594, 611, 669, 726, 746, 804, 848, 894, 904, 946, 990, 1021, 1035, 1050, 1080, 1120, 1127, 1176, 1185, 1246, 1265, 1298, 1323, 1341, 1359, 1437, 1446, 1450, 1481, 1495, 1505, 1509, 1517, 1527, 1688, 1718, 2695, 2961, 2976, 3079, 3085, 3098, 3128, 3132, 3148, 3156, 3174, 3202, 3250, 3569
Zero-point energy: 536.7 kJ/mol
Entropy at 298.15 K (vibrations below 60 cm^-1 counted as 60): 454.5 J/(mol K)
Rotational constants (GHz): 1.562, 0.724, 0.627

24
C=C[C@@H](S)N/C=C\N(C)C
H -0.1004 -1.3880 -2.4728
H 2.4747 0.4842 -0.8883
C -1.1145 0.8868 -2.6798
S 2.7930 0.6649 0.3998
H -1.5345 1.8811 -2.5408
C 1.0731 0.6514 2.4749
H -2.2642 1.3042 -0.3314
H 1.4987 1.6213 2.7004
H 1.2825 -1.7181 1.3530
H -1.8585 0.2662 -3.1991
H -0.2315 0.9718 -3.3095
C 0.5718 -0.1010 3.4526
C -0.0861 -0.9078 -1.5006
H -1.5865 -0.1190 0.4770
C 0.5416 -1.5473 -0.5006
C -1.8893 0.2927 -0.4837
N -0.7462 0.3362 -1.3892
H 0.4349 0.9182 0.4540
C 1.0964 0.2715 1.0271
H 0.9399 -2.5306 -0.7035
N 0.6976 -1.0944 0.8171
H 0.5846 0.2474 4.4746
H -2.7012 -0.3275 -0.8845
H 0.1242 -1.0641 3.2536